Electron affinities of radicals (calculated, gas phase, 298.15 K, from a machine-learned potential, ±2 kJ/mol)

radical: anion, electron affinity (kJ/mol)
- C=CCC([O])(OC)c1cccs1: C=CCC([O-])(OC)c1cccs1, 288
- C=COC[CH]C#N: C=COC[CH-]C#N, 200
- O=C(C1=C(Cl)[N]C=N1)C12CCNCC1OCC2: O=C(c1nc[n-]c1Cl)C12CCNCC1OCC2, 358
- O=C(c1nc[nH]c1Cl)C12CC[N]CC1OCC2: O=C(c1nc[nH]c1Cl)C12CC[N-]CC1OCC2, 87
- C=C(C)CC(=O)OP([O])(=O)O: C=C(C)CC(=O)OP(=O)([O-])O, 458